Calculated electron affinities of radicals (isolated molecules, 298.15 K, ±0.02 eV)

| radical | anion | electron affinity (eV) |
| --- | --- | --- |
| N#C[CH]C(=O)c1cccc(CN)c1 | N#C[CH-]C(=O)c1cccc(CN)c1 | 3.069 |
| N#CCC(=O)c1cccc(C[NH])c1 | N#CCC(=O)c1cccc(C[NH-])c1 | 1.560 |